Heats of reaction (computed, isolated molecules, 298.15 K, machine-learned potential, ±4 kJ/mol)

reaction,reaction enthalpy (kJ/mol)
COC(=O)c1nc2ccc(OC)cc2[nH]1 + O (water) = CO (methanol) + COc1ccc2nc(C(=O)O)[nH]c2c1,11.5
COC(=O)c1nc2ccc(OC)cc2[nH]1 + C (methane) = COC=O (methyl formate) + COc1ccc2nc(C)[nH]c2c1,27.3
COC(=O)c1nc2ccc(S)cc2[nH]1 + O[N+](=O)[O-] (nitric acid) = COC(=O)c1nc2cc([N+](=O)[O-])c(S)cc2[nH]1 + O (water),-111.1
COC(=O)c1nc2ccc(S)cc2[nH]1 + ClCl (chlorine) = O=C(OCCl)c1nc2ccc(S)cc2[nH]1 + Cl (hydrogen chloride),-114.9
COc1ccc2nc(C(=O)O)[nH]c2c1 + CO (methanol) = COC(=O)c1nc2ccc(OC)cc2[nH]1 + O (water),-11.5
COc1ccc2nc(C(=O)O)[nH]c2c1 + CN (methylamine) = CNC(=O)c1nc2ccc(OC)cc2[nH]1 + O (water),-45.0